Computed conformers (isolated molecules, atoms numbered as in the SMILES, hydrogens last, from a machine-learned potential, ±0.4 kJ/mol)

C=CC/C=C\OCC(=O)O

conformer: shape | ΔE (kJ/mol)
1: C1-C2-C3-C4 -119°; C2-C3-C4-C5 75°; C4-C5-O6-C7 -160°; C5-O6-C7-C8 86°; O6-C7-C8-O9 -169° | 0.0
2: C1-C2-C3-C4 119°; C2-C3-C4-C5 107°; C4-C5-O6-C7 173°; C5-O6-C7-C8 73°; O6-C7-C8-O9 -7° | 4.0
3: C1-C2-C3-C4 -12°; C2-C3-C4-C5 103°; C4-C5-O6-C7 177°; C5-O6-C7-C8 72°; O6-C7-C8-O9 -8° | 4.6
4: C1-C2-C3-C4 9°; C2-C3-C4-C5 -120°; C4-C5-O6-C7 167°; C5-O6-C7-C8 73°; O6-C7-C8-O9 -6° | 4.7
5: C1-C2-C3-C4 119°; C2-C3-C4-C5 116°; C4-C5-O6-C7 -153°; C5-O6-C7-C8 87°; O6-C7-C8-O9 -170° | 7.9

C=CC/C=C/OCC(N)=O

1: C1-C2-C3-C4 -118°; C2-C3-C4-C5 -115°; C4-C5-O6-C7 0°; C5-O6-C7-C8 -179°; O6-C7-C8-N9 2° | 0.0
2: C1-C2-C3-C4 -10°; C2-C3-C4-C5 114°; C4-C5-O6-C7 0°; C5-O6-C7-C8 179°; O6-C7-C8-N9 0° | 0.5
3: C1-C2-C3-C4 -6°; C2-C3-C4-C5 117°; C4-C5-O6-C7 -3°; C5-O6-C7-C8 75°; O6-C7-C8-N9 24° | 0.9
4: C1-C2-C3-C4 -117°; C2-C3-C4-C5 -114°; C4-C5-O6-C7 -5°; C5-O6-C7-C8 76°; O6-C7-C8-N9 26° | 2.2
5: C1-C2-C3-C4 117°; C2-C3-C4-C5 118°; C4-C5-O6-C7 -6°; C5-O6-C7-C8 77°; O6-C7-C8-N9 25° | 2.2